## Bond dissociation enthalpies of C=CCc1onnc1F (computed, isolated molecules, 298.15 K, some bonds left out, machine-learned potential, ±0.02 eV)

{"bond": "C-H", "radicals_formed": "C=C[CH]c1onnc1F + hydrogen atom ([H])", "bond_dissociation_enthalpy_ev": 3.333}
{"bond": "C-C", "radicals_formed": "vinyl radical ([CH]=C) + [CH2]c1onnc1F", "bond_dissociation_enthalpy_ev": 3.769}
{"bond": "C-H", "radicals_formed": "C=[C]Cc1onnc1F + hydrogen atom ([H])", "bond_dissociation_enthalpy_ev": 4.736}
{"bond": "C-H", "radicals_formed": "[CH]=CCc1onnc1F + hydrogen atom ([H])", "bond_dissociation_enthalpy_ev": 4.837}
{"bond": "C-F", "radicals_formed": "C=CCc1[c]nno1 + fluorine atom ([F])", "bond_dissociation_enthalpy_ev": 5.579}